Reaction thermochemistry, calculated (isolated molecules, 298.15 K, from a machine-learned potential, ±3 kJ/mol)

reaction,type,reaction enthalpy (kJ/mol),Gibbs energy of reaction (kJ/mol)
CCN1CC(C)CC1=O + ClCl (chlorine) -> CCN1CC(CCl)CC1=O + Cl (hydrogen chloride),chlorination of a saturated carbon,-120,-117
CCN1CC(C)CC1=O + C (methane) -> CC (ethane) + CC1CC(=O)N(C)C1,exchange of groups with methane,18,14
CCN1CC(C)CC1=O + ClCl (chlorine) -> CCN1CC(C)C(Cl)C1=O + Cl (hydrogen chloride),chlorination of a saturated carbon,-116,-113
CCN1CC(C=O)CC1=O + NO (hydroxylamine) -> CCN1CC(C=NO)CC1=O + O (water),oxime formation,-55,-49
CCN1CC(C=O)CC1=O + CN (methylamine) -> CCN1CC(C=NC)CC1=O + O (water),imine formation with methylamine,-22,-17
CCN1CC(C=O)CC1=O + OO (hydrogen peroxide) -> CCN1CC(C(=O)O)CC1=O + O (water),oxidation of the C(=O)-H group with hydrogen peroxide,-369,-363
CCN1CC(C=O)CC1=O + C#N (hydrogen cyanide) -> CCN1CC(C(O)C#N)CC1=O,addition of hydrogen cyanide to the carbonyl group,-57,-10
CCN1CC(CN)CC1=O + ClCl (chlorine) -> CCN1CC(Cl)(CN)CC1=O + Cl (hydrogen chloride),chlorination of a saturated carbon,-135,-130
CCN1CC(CN)CC1=O + ClCl (chlorine) -> CCN1C(=O)CC(CN)C1Cl + Cl (hydrogen chloride),chlorination of a saturated carbon,-144,-141
CCN1CC(CN)CC1=O + C (methane) -> CCN1CC(C)CC1=O + CN (methylamine),exchange of groups with methane,22,13